## Bond dissociation enthalpies of O=CN(CBr)COC(F)(F)F (calculated, isolated molecules, 298.15 K, machine-learned potential, ±2 kJ/mol)

bond	radicals formed	bond dissociation enthalpy (kJ/mol)
C-Br	[CH2]N(C=O)COC(F)(F)F + [Br]	272.4
C-O	[CH2]N(C=O)CBr + [O]C(F)(F)F	389.9
C-N	[CH]=O + FC(F)(F)OC[N]CBr	395.3
C-H	O=[C]N(CBr)COC(F)(F)F + [H]	399.9
C-N	O=C[N]COC(F)(F)F + [CH2]Br	399.9
C-H	O=CN([CH]Br)COC(F)(F)F + [H]	408.9
C-H	O=CN([CH]OC(F)(F)F)CBr + [H]	410.5
C-N	O=C[N]CBr + [CH2]OC(F)(F)F	412.7
C-O	[O]CN(C=O)CBr + F[C](F)F	427.0
C-F	O=CN(CBr)CO[C](F)F + [F]	532.3